Tautomers (calculated, gas phase, 298.15 K, machine-learned potential, ±1.9 kJ/mol):

tautomer A: tautomer B, ΔH (A to B) (kJ/mol), ΔG (A to B) (kJ/mol), B at equilibrium (%)
COC(N)C(=O)NCC=O: COC(=N)C(O)NC=CO, 82, 86, <1
COC(N)C(=O)NCC=O: COC(N)C(O)=NC=CO, 64, 69, <1
COC(N)C(=O)NCC=O: COC(=N)C(O)NCC=O, 57, 64, <1
COC(N)C(=O)NCC=O: COC(N)=C(O)NCC=O, 111, 112, <1